Calculated reaction enthalpies from bond strengths (isolated molecules, 298.15 K, bond dissociation enthalpies in kcal/mol, machine-learned potential, ±0.4 kcal/mol)

CC(=O)C=O + BrBr → O=CBr + CC(=O)Br
Broken: C-C in CC(=O)C=O 72.4, Br-Br in BrBr 46.0
Formed: C-Br in O=CBr 67.7, C-Br in CC(=O)Br 69.3
ΔH = 118.4 - 137.0 = -18.6 kcal/mol